Bonds broken and formed, computed (isolated molecules, 298.15 K, bond dissociation enthalpies in kcal/mol, ±0.5 kcal/mol)

CCCC(CO)SC + S (hydrogen sulfide) -> CS (methanethiol) + CCCC(S)CO
Broken: C-S in CCCC(CO)SC 73.8, S-H in S (hydrogen sulfide) 90.9
Formed: C-S in CS (methanethiol) 74.4, S-H in CCCC(S)CO 87.3
ΔH = 164.7 - 161.7 = 3.0 kcal/mol

CCCC(N)CO + ClCl (chlorine) -> CCCC(Cl)CO + NCl
Broken: C-N in CCCC(N)CO 88.9, Cl-Cl in ClCl (chlorine) 57.8
Formed: C-Cl in CCCC(Cl)CO 87.5, N-Cl in NCl 61.3
ΔH = 146.7 - 148.8 = -2.1 kcal/mol